## Bond dissociation enthalpies of O=C(O)C(Nc1cccs1)C(=O)O (calculated, gas phase, 298.15 K, from a machine-learned potential, ±0.02 eV)

| bond | radicals formed | bond dissociation enthalpy (eV) |
| --- | --- | --- |
| C-H | O=C(O)C(Nc1cc[c]s1)C(=O)O + [H] (hydrogen atom) | 5.134 |
| C-H | O=C(O)C(Nc1[c]ccs1)C(=O)O + [H] (hydrogen atom) | 5.034 |
| C-H | O=C(O)C(Nc1c[c]cs1)C(=O)O + [H] (hydrogen atom) | 5.015 |
| C-O | O=[C]C(Nc1cccs1)C(=O)O + [OH] (hydroxyl radical) | 4.838 |
| C-N | [NH]C(C(=O)O)C(=O)O + [c]1cccs1 | 4.429 |
| O-H | [O]C(=O)C(Nc1cccs1)C(=O)O + [H] (hydrogen atom) | 3.899 |
| N-H | O=C(O)C([N]c1cccs1)C(=O)O + [H] (hydrogen atom) | 3.698 |
| C-H | O=C(O)[C](Nc1cccs1)C(=O)O + [H] (hydrogen atom) | 3.417 |
| C-C | O=[C]O + O=C(O)[CH]Nc1cccs1 | 2.992 |
| C-N | O=C(O)[CH]C(=O)O + [NH]c1cccs1 | 2.508 |